Calculated proton affinities (isolated molecules, 298.15 K, machine-learned potential, ±0.5 kcal/mol):

CN(C)CC#CCN(C)C

ion formed	atom	proton affinity (kcal/mol)
CN(C)CC#CC[NH+](C)C	N	228.7

C#CCNc1cccc(CO)c1

ion formed	atom	proton affinity (kcal/mol)
C#CC[NH2+]c1cccc(CO)c1	N	220.3
C#CCNc1cccc(C[OH2+])c1	O	196.7

CC(C)C=Cn1cc(OC(O)(CF)Cc2ncncn2)cn1

ion formed	atom	proton affinity (kcal/mol)
CC(C)C=Cn1cc(OC(O)(CF)Cc2ncncn2)c[nH+]1	N	223.2
CC(C)C=Cn1cc(OC(O)(CF)Cc2ncnc[nH+]2)cn1	N	214.5
CC(C)C=Cn1cc(OC(O)(CF)Cc2nc[nH+]cn2)cn1	N	210.2

CC(=O)OC(CN)C[Si](C)(C)C

ion formed	atom	proton affinity (kcal/mol)
CC(=O)OC(C[NH3+])C[Si](C)(C)C	N	229.3
CC(=[OH+])OC(CN)C[Si](C)(C)C	O	209.1

CC(=O)NC1CCCC(C(C)(C)C)C1

ion formed	atom	proton affinity (kcal/mol)
CC(=[OH+])NC1CCCC(C(C)(C)C)C1	O	219.2

O=C(O)N1CC1Cl

ion formed	atom	proton affinity (kcal/mol)
OC(=[OH+])N1CC1Cl	O	194.0

NC(=O)Cc1cccc(S)c1

ion formed	atom	proton affinity (kcal/mol)
NC(=[OH+])Cc1cccc(S)c1	O	213.5
NC(=O)Cc1cccc([SH2+])c1	S	193.1

OCC(Cl)CO

ion formed	atom	proton affinity (kcal/mol)
OCC(Cl)C[OH2+]	O	197.5

C#Cn1nccc1C(=O)N(C)c1c(O)cc(N(C)C)c(N)c1NO

ion formed	atom	proton affinity (kcal/mol)
C#Cn1nccc1C(=O)N(C)c1c(O)cc([NH+](C)C)c(N)c1NO	N	229.5
C#Cn1nccc1C(=O)N(C)c1c(O)cc(N(C)C)c([NH3+])c1NO	N	226.2
C#Cn1nccc1C(=O)N(C)c1c(O)cc(N(C)C)c(N)c1[NH2+]O	N	225.1
C#Cn1nccc1C(=[OH+])N(C)c1c(O)cc(N(C)C)c(N)c1NO	O	222.3
C#Cn1[nH+]ccc1C(=O)N(C)c1c(O)cc(N(C)C)c(N)c1NO	N	218.1